# Reaction enthalpies from bond strengths, calculated (gas phase, 298.15 K, bond dissociation enthalpies in kJ/mol, ±2 kJ/mol)

O=C(O)c1cccc(C(=O)CBr)c1 + C -> CC(=O)c1cccc(C(=O)CBr)c1 + O
Broken: C-O in O=C(O)c1cccc(C(=O)CBr)c1 460.4, C-H in C 438.0
Formed: C-C in CC(=O)c1cccc(C(=O)CBr)c1 358.6, O-H in O 496.4
ΔH = 898.4 - 855.0 = 43.4 kJ/mol